## Computed reaction enthalpies from bond strengths (isolated molecules, 298.15 K, bond dissociation enthalpies in kJ/mol, ±2 kJ/mol)

O=CC(C=CS)OC(F)(F)F + chloromethane (CCl) → COC(F)(F)F + O=CC(Cl)C=CS
Broken: O-C in O=CC(C=CS)OC(F)(F)F 306.2, C-Cl in chloromethane (CCl) 349.7
Formed: O-C in COC(F)(F)F 406.9, C-Cl in O=CC(Cl)C=CS 248.7
ΔH = 655.9 - 655.6 = 0.3 kJ/mol